Conformers, calculated (isolated molecules, atoms numbered as in the SMILES, hydrogens last, from a machine-learned potential, ±0.004 eV)

C#Cc1cccc(NC(=O)CO)c1:

conformer: shape, ΔE (eV)
1: C6-C7-N8-C9 0°; C7-N8-C9-O10 0°; N8-C9-C11-O12 0°; C9-C11-O12-H21 -180°; hydrogen bond N8-H···O12 2.02 Å, 0.000
2: C6-C7-N8-C9 -4°; C7-N8-C9-O10 1°; N8-C9-C11-O12 -9°; C9-C11-O12-H21 -95°; hydrogen bond N8-H···O12 2.11 Å, 0.006
3: C6-C7-N8-C9 -3°; C7-N8-C9-O10 -1°; N8-C9-C11-O12 177°; C9-C11-O12-H21 3°; hydrogen bond O12-H···O10 1.99 Å, 0.007
4: C6-C7-N8-C9 -179°; C7-N8-C9-O10 0°; N8-C9-C11-O12 0°; C9-C11-O12-H21 -180°; hydrogen bond N8-H···O12 2.03 Å, 0.013
5: C6-C7-N8-C9 178°; C7-N8-C9-O10 0°; N8-C9-C11-O12 178°; C9-C11-O12-H21 2°; hydrogen bond O12-H···O10 1.99 Å, 0.020

C#Cc1cccc(NC(=O)CS(C)(=O)=O)c1:

1: C6-C7-N8-C9 -10°; C7-N8-C9-O10 2°; N8-C9-C11-S12 53°; C9-C11-S12-C13 55°; hydrogen bond N8-H···O14 2.04 Å, 0.000
2: C6-C7-N8-C9 -171°; C7-N8-C9-O10 -3°; N8-C9-C11-S12 -53°; C9-C11-S12-C13 -55°; hydrogen bond N8-H···O15 2.04 Å, 0.006
3: C6-C7-N8-C9 5°; C7-N8-C9-O10 -3°; N8-C9-C11-S12 -46°; C9-C11-S12-C13 -180°; hydrogen bond N8-H···O14 2.01 Å, 0.081
4: C6-C7-N8-C9 -178°; C7-N8-C9-O10 -2°; N8-C9-C11-S12 -44°; C9-C11-S12-C13 178°; hydrogen bond N8-H···O15 2.00 Å, 0.088

C#Cc1cccc(NC(=O)CS)c1:

1: C6-C7-N8-C9 -3°; C7-N8-C9-O10 1°; N8-C9-C11-S12 -18°; C9-C11-S12-H21 -72°, 0.000
2: C6-C7-N8-C9 180°; C7-N8-C9-O10 1°; N8-C9-C11-S12 -18°; C9-C11-S12-H21 -71°, 0.012
3: C6-C7-N8-C9 1°; C7-N8-C9-O10 -4°; N8-C9-C11-S12 -89°; C9-C11-S12-H21 67°, 0.147
4: C6-C7-N8-C9 -179°; C7-N8-C9-O10 -3°; N8-C9-C11-S12 -89°; C9-C11-S12-H21 67°, 0.163
5: C6-C7-N8-C9 0°; C7-N8-C9-O10 1°; N8-C9-C11-S12 1°; C9-C11-S12-H21 -179°, 0.167

C#Cc1cccc(NC(=O)CSC)c1:

1: C6-C7-N8-C9 3°; C7-N8-C9-O10 0°; N8-C9-C11-S12 -29°; C9-C11-S12-C13 -66°, 0.000
2: C6-C7-N8-C9 178°; C7-N8-C9-O10 1°; N8-C9-C11-S12 27°; C9-C11-S12-C13 67°, 0.013
3: C6-C7-N8-C9 0°; C7-N8-C9-O10 -1°; N8-C9-C11-S12 -33°; C9-C11-S12-C13 159°, 0.116

C#Cc1cccc(NC(=O)Cc2ccccc2)c1:

1: C6-C7-N8-C9 -3°; C7-N8-C9-O10 1°; N8-C9-C11-C12 0°; C9-C11-C12-C13 -92°, 0.000
2: C6-C7-N8-C9 179°; C7-N8-C9-O10 1°; N8-C9-C11-C12 1°; C9-C11-C12-C13 -89°, 0.014

C=CCC(=O)Nc1cccc(-c2ccccc2)c1:

1: C1-C2-C3-C4 -110°; C2-C3-C4-O5 -150°; C3-C4-N6-C7 175°; C4-N6-C7-C8 -171°; C10-C11-C12-C13 -36°, 0.000
2: C1-C2-C3-C4 -111°; C2-C3-C4-O5 -147°; C3-C4-N6-C7 177°; C4-N6-C7-C8 2°; C10-C11-C12-C13 142°, 0.005
3: C1-C2-C3-C4 -110°; C2-C3-C4-O5 -148°; C3-C4-N6-C7 177°; C4-N6-C7-C8 1°; C10-C11-C12-C13 39°, 0.005
4: C1-C2-C3-C4 128°; C2-C3-C4-O5 59°; C3-C4-N6-C7 -180°; C4-N6-C7-C8 1°; C10-C11-C12-C13 -141°, 0.059
5: C1-C2-C3-C4 -128°; C2-C3-C4-O5 -49°; C3-C4-N6-C7 178°; C4-N6-C7-C8 8°; C10-C11-C12-C13 -140°, 0.063